# Calculated bond dissociation enthalpies (gas phase, 298.15 K, ±1.7 kJ/mol)

## CCF

{"bond": "C-F", "radicals_formed": "ethyl radical, [CH2]C + fluorine atom, [F]", "bond_dissociation_enthalpy_kj_per_mol": 473}
{"bond": "C-H", "radicals_formed": "[CH2]CF + hydrogen atom, [H]", "bond_dissociation_enthalpy_kj_per_mol": 431}
{"bond": "C-H", "radicals_formed": "C[CH]F + hydrogen atom, [H]", "bond_dissociation_enthalpy_kj_per_mol": 415}
{"bond": "C-C", "radicals_formed": "methyl radical, [CH3] + [CH2]F", "bond_dissociation_enthalpy_kj_per_mol": 388}

## CCN(C)C

{"bond": "C-H", "radicals_formed": "[CH2]CN(C)C + hydrogen atom, [H]", "bond_dissociation_enthalpy_kj_per_mol": 423}
{"bond": "C-H", "radicals_formed": "[CH2]N(C)CC + hydrogen atom, [H]", "bond_dissociation_enthalpy_kj_per_mol": 386}
{"bond": "C-H", "radicals_formed": "C[CH]N(C)C + hydrogen atom, [H]", "bond_dissociation_enthalpy_kj_per_mol": 385}
{"bond": "C-C", "radicals_formed": "methyl radical, [CH3] + [CH2]N(C)C", "bond_dissociation_enthalpy_kj_per_mol": 340}
{"bond": "C-N", "radicals_formed": "ethyl radical, [CH2]C + C[N]C", "bond_dissociation_enthalpy_kj_per_mol": 329}
{"bond": "C-N", "radicals_formed": "CC[N]C + methyl radical, [CH3]", "bond_dissociation_enthalpy_kj_per_mol": 326}

## CCNC(C)=O

{"bond": "N-H", "radicals_formed": "CC[N]C(C)=O + hydrogen atom, [H]", "bond_dissociation_enthalpy_kj_per_mol": 450}
{"bond": "C-H", "radicals_formed": "[CH2]CNC(C)=O + hydrogen atom, [H]", "bond_dissociation_enthalpy_kj_per_mol": 427}
{"bond": "C-H", "radicals_formed": "[CH2]C(=O)NCC + hydrogen atom, [H]", "bond_dissociation_enthalpy_kj_per_mol": 412}
{"bond": "C-N", "radicals_formed": "CC[NH] + acetyl radical, C[C]=O", "bond_dissociation_enthalpy_kj_per_mol": 402}
{"bond": "C-N", "radicals_formed": "ethyl radical, [CH2]C + CC([NH])=O", "bond_dissociation_enthalpy_kj_per_mol": 399}
{"bond": "C-H", "radicals_formed": "C[CH]NC(C)=O + hydrogen atom, [H]", "bond_dissociation_enthalpy_kj_per_mol": 389}
{"bond": "C-C", "radicals_formed": "CCN[C]=O + methyl radical, [CH3]", "bond_dissociation_enthalpy_kj_per_mol": 369}
{"bond": "C-C", "radicals_formed": "methyl radical, [CH3] + [CH2]NC(C)=O", "bond_dissociation_enthalpy_kj_per_mol": 350}

## ethanol, CCO

{"bond": "O-H", "radicals_formed": "CC[O] + hydrogen atom, [H]", "bond_dissociation_enthalpy_kj_per_mol": 439}
{"bond": "C-H", "radicals_formed": "[CH2]CO + hydrogen atom, [H]", "bond_dissociation_enthalpy_kj_per_mol": 426}
{"bond": "C-H", "radicals_formed": "C[CH]O + hydrogen atom, [H]", "bond_dissociation_enthalpy_kj_per_mol": 396}
{"bond": "C-O", "radicals_formed": "ethyl radical, [CH2]C + hydroxyl radical, [OH]", "bond_dissociation_enthalpy_kj_per_mol": 393}
{"bond": "C-C", "radicals_formed": "methyl radical, [CH3] + [CH2]O", "bond_dissociation_enthalpy_kj_per_mol": 364}

## ethyl acetate, CCOC(C)=O

{"bond": "C-H", "radicals_formed": "[CH2]COC(C)=O + hydrogen atom, [H]", "bond_dissociation_enthalpy_kj_per_mol": 431}
{"bond": "C-O", "radicals_formed": "CC[O] + acetyl radical, C[C]=O", "bond_dissociation_enthalpy_kj_per_mol": 419}
{"bond": "C-H", "radicals_formed": "[CH2]C(=O)OCC + hydrogen atom, [H]", "bond_dissociation_enthalpy_kj_per_mol": 412}
{"bond": "C-H", "radicals_formed": "C[CH]OC(C)=O + hydrogen atom, [H]", "bond_dissociation_enthalpy_kj_per_mol": 409}
{"bond": "C-C", "radicals_formed": "CCO[C]=O + methyl radical, [CH3]", "bond_dissociation_enthalpy_kj_per_mol": 393}
{"bond": "C-C", "radicals_formed": "methyl radical, [CH3] + [CH2]OC(C)=O", "bond_dissociation_enthalpy_kj_per_mol": 377}
{"bond": "C-O", "radicals_formed": "ethyl radical, [CH2]C + CC([O])=O", "bond_dissociation_enthalpy_kj_per_mol": 373}

## CCOc1ccccc1

{"bond": "C-H", "radicals_formed": "CCOc1cc[c]cc1 + hydrogen atom, [H]", "bond_dissociation_enthalpy_kj_per_mol": 476}
{"bond": "C-H", "radicals_formed": "CCOc1[c]cccc1 + hydrogen atom, [H]", "bond_dissociation_enthalpy_kj_per_mol": 471}
{"bond": "C-H", "radicals_formed": "CCOc1c[c]ccc1 + hydrogen atom, [H]", "bond_dissociation_enthalpy_kj_per_mol": 470}
{"bond": "C-H", "radicals_formed": "[CH2]COc1ccccc1 + hydrogen atom, [H]", "bond_dissociation_enthalpy_kj_per_mol": 430}
{"bond": "C-O", "radicals_formed": "CC[O] + phenyl radical, [c]1ccccc1", "bond_dissociation_enthalpy_kj_per_mol": 426}
{"bond": "C-H", "radicals_formed": "C[CH]Oc1ccccc1 + hydrogen atom, [H]", "bond_dissociation_enthalpy_kj_per_mol": 402}
{"bond": "C-C", "radicals_formed": "methyl radical, [CH3] + [CH2]Oc1ccccc1", "bond_dissociation_enthalpy_kj_per_mol": 371}
{"bond": "C-O", "radicals_formed": "ethyl radical, [CH2]C + phenoxy radical, [O]c1ccccc1", "bond_dissociation_enthalpy_kj_per_mol": 281}

## CCP(C)C

{"bond": "C-H", "radicals_formed": "[CH2]CP(C)C + hydrogen atom, [H]", "bond_dissociation_enthalpy_kj_per_mol": 417}
{"bond": "C-H", "radicals_formed": "[CH2]P(C)CC + hydrogen atom, [H]", "bond_dissociation_enthalpy_kj_per_mol": 407}
{"bond": "C-H", "radicals_formed": "C[CH]P(C)C + hydrogen atom, [H]", "bond_dissociation_enthalpy_kj_per_mol": 399}
{"bond": "C-C", "radicals_formed": "methyl radical, [CH3] + [CH2]P(C)C", "bond_dissociation_enthalpy_kj_per_mol": 352}
{"bond": "C-P", "radicals_formed": "CC[P]C + methyl radical, [CH3]", "bond_dissociation_enthalpy_kj_per_mol": 310}
{"bond": "C-P", "radicals_formed": "ethyl radical, [CH2]C + C[P]C", "bond_dissociation_enthalpy_kj_per_mol": 301}

## CCS(C)(=O)=O

{"bond": "C-H", "radicals_formed": "[CH2]S(=O)(=O)CC + hydrogen atom, [H]", "bond_dissociation_enthalpy_kj_per_mol": 438}
{"bond": "C-H", "radicals_formed": "[CH2]CS(C)(=O)=O + hydrogen atom, [H]", "bond_dissociation_enthalpy_kj_per_mol": 423}
{"bond": "C-H", "radicals_formed": "C[CH]S(C)(=O)=O + hydrogen atom, [H]", "bond_dissociation_enthalpy_kj_per_mol": 420}
{"bond": "C-C", "radicals_formed": "methyl radical, [CH3] + [CH2]S(C)(=O)=O", "bond_dissociation_enthalpy_kj_per_mol": 391}
{"bond": "C-S", "radicals_formed": "ethyl radical, [CH2]C + C[S](=O)=O", "bond_dissociation_enthalpy_kj_per_mol": 301}
{"bond": "C-S", "radicals_formed": "CC[S](=O)=O + methyl radical, [CH3]", "bond_dissociation_enthalpy_kj_per_mol": 300}